Computed bond dissociation enthalpies (gas phase, 298.15 K, machine-learned potential, ±2 kJ/mol)

C=CNC(C=C)C1CC1:

bond  radicals formed                          bond dissociation enthalpy (kJ/mol)
C-N   C=C[NH] + C=C[CH]C1CC1                   234
C-H   C=CN[C](C=C)C1CC1 + hydrogen atom, [H]   318
C-C   C=C[CH]NC=C + [CH]1CC1                   320
N-H   C=C[N]C(C=C)C1CC1 + hydrogen atom, [H]   358
C-C   C=CN[CH]C1CC1 + vinyl radical, [CH]=C    379
C-N   vinyl radical, [CH]=C + C=CC([NH])C1CC1  417
C-H   C=CNC(C=C)[C]1CC1 + hydrogen atom, [H]   445
C-H   C=[C]NC(C=C)C1CC1 + hydrogen atom, [H]   445
C-H   C=[C]C(NC=C)C1CC1 + hydrogen atom, [H]   451
C-H   C=CNC(C=C)C1[CH]C1 + hydrogen atom, [H]  456
C-H   [CH]=CC(NC=C)C1CC1 + hydrogen atom, [H]  467
C-H   [CH]=CNC(C=C)C1CC1 + hydrogen atom, [H]  472

C=CNC(C=C)C1CO1:

bond  radicals formed                          bond dissociation enthalpy (kJ/mol)
C-N   C=C[NH] + C=C[CH]C1CO1                   237
C-C   C=C[CH]NC=C + [CH]1CO1                   311
C-H   C=CN[C](C=C)C1CO1 + hydrogen atom, [H]   328
N-H   C=C[N]C(C=C)C1CO1 + hydrogen atom, [H]   361
C-C   C=CN[CH]C1CO1 + vinyl radical, [CH]=C    369
C-N   vinyl radical, [CH]=C + C=CC([NH])C1CO1  420
C-H   C=CNC(C=C)[C]1CO1 + hydrogen atom, [H]   435
C-H   C=CNC(C=C)C1[CH]O1 + hydrogen atom, [H]  437
C-H   C=[C]NC(C=C)C1CO1 + hydrogen atom, [H]   448
C-H   C=[C]C(NC=C)C1CO1 + hydrogen atom, [H]   453
C-H   [CH]=CC(NC=C)C1CO1 + hydrogen atom, [H]  464
C-H   [CH]=CNC(C=C)C1CO1 + hydrogen atom, [H]  470

C=CNC(C=C)CC:

bond  radicals formed                          bond dissociation enthalpy (kJ/mol)
C-N   C=C[NH] + C=C[CH]CC                      242
C-C   C=C[CH]NC=C + ethyl radical, [CH2]C      279
C-H   C=CN[C](C=C)CC + hydrogen atom, [H]      323
N-H   C=C[N]C(C=C)CC + hydrogen atom, [H]      355
C-C   [CH2]C(C=C)NC=C + methyl radical, [CH3]  378
C-C   C=CN[CH]CC + vinyl radical, [CH]=C       384
C-H   C=CNC([CH]C)C=C + hydrogen atom, [H]     417
C-N   vinyl radical, [CH]=C + C=CC([NH])CC     417
C-H   [CH2]CC(C=C)NC=C + hydrogen atom, [H]    420
C-H   C=[C]NC(C=C)CC + hydrogen atom, [H]      444
C-H   C=[C]C(CC)NC=C + hydrogen atom, [H]      451
C-H   [CH]=CC(CC)NC=C + hydrogen atom, [H]     465
C-H   [CH]=CNC(C=C)CC + hydrogen atom, [H]     471